## Bond dissociation enthalpy by substituent (computed, gas phase, 298.15 K, ±2 kJ/mol)

substituent,molecule,product,bond dissociation enthalpy (kJ/mol)
vinyl,C=CCC(=O)N(C)CSC,C=CCC(=O)[N]CSC + [CH3],373.3
fluoro,CSCN(C)C(=O)CF,CSC[N]C(=O)CF + [CH3],378.7
trifluoromethyl,CSCN(C)C(=O)CC(F)(F)F,CSC[N]C(=O)CC(F)(F)F + [CH3],372.6
mercapto,CSCN(C)C(=O)CS,CSC[N]C(=O)CS + [CH3],371.9
methoxy,COCC(=O)N(C)CSC,COCC(=O)[N]CSC + [CH3],379.3
hydroxymethyl,CSCN(C)C(=O)CCO,CSC[N]C(=O)CCO + [CH3],378.2
4-cyanophenyl,CSCN(C)C(=O)Cc1ccc(C#N)cc1,CSC[N]C(=O)Cc1ccc(C#N)cc1 + [CH3],369.5
amino,CSCN(C)C(=O)CN,CSC[N]C(=O)CN + [CH3],372.7
phenyl,CSCN(C)C(=O)Cc1ccccc1,CSC[N]C(=O)Cc1ccccc1 + [CH3],370.3
formyl,CSCN(C)C(=O)CC=O,CSC[N]C(=O)CC=O + [CH3],372.9
carboxy,CSCN(C)C(=O)CC(=O)O,CSC[N]C(=O)CC(=O)O + [CH3],383.3
hydroxy,CSCN(C)C(=O)CO,CSC[N]C(=O)CO + [CH3],377.4

substituent,molecule,product,bond dissociation enthalpy (kJ/mol)
H,CC(N=O)c1ccc(N)cc1,C[CH]c1ccc(N)cc1 + [N]=O,116.8
dimethylamino,CN(C)CC(N=O)c1ccc(N)cc1,CN(C)C[CH]c1ccc(N)cc1 + [N]=O,115.8
2-furyl,Nc1ccc(C(Cc2ccco2)N=O)cc1,Nc1ccc([CH]Cc2ccco2)cc1 + [N]=O,120.6
amino,NCC(N=O)c1ccc(N)cc1,NC[CH]c1ccc(N)cc1 + [N]=O,121.0
silyl,Nc1ccc(C(C[SiH3])N=O)cc1,Nc1ccc([CH]C[SiH3])cc1 + [N]=O,112.2
carboxymethyl,Nc1ccc(C(CCC(=O)O)N=O)cc1,Nc1ccc([CH]CCC(=O)O)cc1 + [N]=O,122.6
2-oxopropyl,CC(=O)CCC(N=O)c1ccc(N)cc1,CC(=O)CC[CH]c1ccc(N)cc1 + [N]=O,120.3
methoxy,COCC(N=O)c1ccc(N)cc1,COC[CH]c1ccc(N)cc1 + [N]=O,120.7